Conformers (computed, gas phase, atoms numbered as in the SMILES, hydrogens last, machine-learned potential, ±0.1 kcal/mol)

**CCCOC(=O)/C=C\B(O)O**

| conformer | shape | ΔE (kcal/mol) |
| --- | --- | --- |
| 1 | C1-C2-C3-O4 -64°; C2-C3-O4-C5 178°; C3-O4-C5-O6 0°; O4-C5-C7-C8 180°; C7-C8-B9-O10 -180°; hydrogen bond O11-H···O6 1.72 Å | 0.00 |
| 2 | C1-C2-C3-O4 178°; C2-C3-O4-C5 84°; C3-O4-C5-O6 1°; O4-C5-C7-C8 -179°; C7-C8-B9-O10 180°; hydrogen bond O11-H···O6 1.72 Å | 0.14 |
| 3 | C1-C2-C3-O4 61°; C2-C3-O4-C5 83°; C3-O4-C5-O6 1°; O4-C5-C7-C8 180°; C7-C8-B9-O10 0°; hydrogen bond O10-H···O6 1.72 Å | 0.20 |
| 4 | C1-C2-C3-O4 178°; C2-C3-O4-C5 83°; C3-O4-C5-O6 1°; O4-C5-C7-C8 177°; C7-C8-B9-O10 91° | 5.30 |
| 5 | C1-C2-C3-O4 59°; C2-C3-O4-C5 84°; C3-O4-C5-O6 1°; O4-C5-C7-C8 -180°; C7-C8-B9-O10 94° | 8.13 |

**C=COC/C=C/c1ccc(C#N)cc1**

| conformer | shape | ΔE (kcal/mol) |
| --- | --- | --- |
| 1 | C1-C2-O3-C4 0°; C2-O3-C4-C5 179°; O3-C4-C5-C6 126°; C5-C6-C7-C8 168° | 0.00 |
| 2 | C1-C2-O3-C4 -7°; C2-O3-C4-C5 82°; O3-C4-C5-C6 2°; C5-C6-C7-C8 -15° | 0.44 |
| 3 | C1-C2-O3-C4 0°; C2-O3-C4-C5 75°; O3-C4-C5-C6 -139°; C5-C6-C7-C8 -15° | 0.74 |
| 4 | C1-C2-O3-C4 -1°; C2-O3-C4-C5 80°; O3-C4-C5-C6 122°; C5-C6-C7-C8 -171° | 0.92 |
| 5 | C1-C2-O3-C4 163°; C2-O3-C4-C5 173°; O3-C4-C5-C6 -2°; C5-C6-C7-C8 -15° | 1.99 |